**Bond dissociation enthalpy by substituent (computed, gas phase, 298.15 K, machine-learned potential, ±0.5 kcal/mol)**

substituent	molecule	product	bond dissociation enthalpy (kcal/mol)
methyl	C#CCC(C)CC=O	C#CCC(C)C[C]=O + [H]	89.4
cyclopropyl	C#CCC(CC=O)C1CC1	C#CCC(C[C]=O)C1CC1 + [H]	89.4
H	C#CCCCC=O	C#CCCC[C]=O + [H]	89.6
trifluoromethoxy	C#CCC(CC=O)OC(F)(F)F	C#CCC(C[C]=O)OC(F)(F)F + [H]	89.6
difluoromethyl	C#CCC(CC=O)C(F)F	C#CCC(C[C]=O)C(F)F + [H]	90.1
cyanomethyl	C#CCC(CC#N)CC=O	C#CCC(C[C]=O)CC#N + [H]	90.2
hydroxy	C#CCC(O)CC=O	C#CCC(O)C[C]=O + [H]	90.3
acetyl	C#CCC(CC=O)C(C)=O	C#CCC(C[C]=O)C(C)=O + [H]	90.5